Computed reaction enthalpies from bond strengths (gas phase, 298.15 K, bond dissociation enthalpies in kcal/mol, from a machine-learned potential, ±0.4 kcal/mol):

CCCC(C)O + O (water) → CCCC(C)OO + [H][H] (hydrogen)
Broken: O-H in CCCC(C)O 106.0, O-H in O (water) 118.6
Formed: O-O in CCCC(C)OO 45.1, H-H in [H][H] (hydrogen) 104.1
ΔH = 224.6 - 149.2 = 75.4 kcal/mol